Effects of one substituent, calculated (isolated molecules, 298.15 K, machine-learned potential, ±2 kJ/mol)

Bond dissociation enthalpy

substituent: molecule; product; bond dissociation enthalpy (kJ/mol)
4-nitrophenyl: [N-]=[N+]=NCc1ccc([N+](=O)[O-])cc1; [N-]=[N+]=N[CH]c1ccc([N+](=O)[O-])cc1 + [H]; 331
acetyl: CC(=O)CN=[N+]=[N-]; CC(=O)[CH]N=[N+]=[N-] + [H]; 336
4-aminophenyl: [N-]=[N+]=NCc1ccc(N)cc1; [N-]=[N+]=N[CH]c1ccc(N)cc1 + [H]; 338
allyl: C=CCCN=[N+]=[N-]; C=CC[CH]N=[N+]=[N-] + [H]; 378
ethyl: CCCN=[N+]=[N-]; CC[CH]N=[N+]=[N-] + [H]; 381
aminomethyl: [N-]=[N+]=NCCN; [N-]=[N+]=N[CH]CN + [H]; 383
hydroxymethyl: [N-]=[N+]=NCCO; [N-]=[N+]=N[CH]CO + [H]; 385
fluoro: [N-]=[N+]=NCF; [N-]=[N+]=N[CH]F + [H]; 397

4-(trifluoromethyl)phenyl: N#CCC(C=O)Cc1ccc(C(F)(F)F)cc1; N#CCC([C]=O)Cc1ccc(C(F)(F)F)cc1 + [H]; 376
phenyl: N#CCC(C=O)Cc1ccccc1; N#CCC([C]=O)Cc1ccccc1 + [H]; 376
cyclopropyl: N#CCC(C=O)CC1CC1; N#CCC([C]=O)CC1CC1 + [H]; 377
H: CC(C=O)CC#N; CC([C]=O)CC#N + [H]; 377
trimethylsilyl: C[Si](C)(C)CC(C=O)CC#N; C[Si](C)(C)CC([C]=O)CC#N + [H]; 378
trifluoromethoxy: N#CCC(C=O)COC(F)(F)F; N#CCC([C]=O)COC(F)(F)F + [H]; 378
dihydroxyboryl: N#CCC(C=O)CB(O)O; N#CCC([C]=O)CB(O)O + [H]; 381

Deprotonation enthalpy

substituent: molecule; product; deprotonation enthalpy (kJ/mol)
nitro: O=C1CC([N+](=O)[O-])CCN1Cc1ccccc1; O=C1C[C-]([N+](=O)[O-])CCN1Cc1ccccc1; 1457
formyl: O=CC1CCN(Cc2ccccc2)C(=O)C1; O=C[C-]1CCN(Cc2ccccc2)C(=O)C1; 1480
acetyl: CC(=O)C1CCN(Cc2ccccc2)C(=O)C1; CC(=O)[C-]1CCN(Cc2ccccc2)C(=O)C1; 1498
carboxy: O=C(O)C1CCN(Cc2ccccc2)C(=O)C1; O=C(O)[C-]1CCN(Cc2ccccc2)C(=O)C1; 1503
methoxycarbonyl: COC(=O)C1CCN(Cc2ccccc2)C(=O)C1; COC(=O)[C-]1CCN(Cc2ccccc2)C(=O)C1; 1515
methylsulfonyl: CS(=O)(=O)C1CCN(Cc2ccccc2)C(=O)C1; CS(=O)(=O)[C-]1CCN(Cc2ccccc2)C(=O)C1; 1518
cyano: N#CC1CCN(Cc2ccccc2)C(=O)C1; N#C[C-]1CCN(Cc2ccccc2)C(=O)C1; 1523
carbamoyl: NC(=O)C1CCN(Cc2ccccc2)C(=O)C1; NC(=O)[C-]1CCN(Cc2ccccc2)C(=O)C1; 1529